Conformers (calculated, gas phase, atoms numbered as in the SMILES, hydrogens last, ±0.4 kJ/mol):

COc1cc(/C(CC2CCC2)=N/[C@@H]2C[C@H](C(=O)OC)C2)cnn1:

conformer: shape | ΔE (kJ/mol)
- 1: C1-O2-C3-C4 -180°; C4-C5-C6-C7 152°; C5-C6-C7-C8 -77°; C6-C7-C8-C9 -180°; C6-N12-C13-C14 -73° | 0.00
- 2: C1-O2-C3-C4 -180°; C4-C5-C6-C7 24°; C5-C6-C7-C8 85°; C6-C7-C8-C9 -178°; C6-N12-C13-C14 -88° | 0.55
- 3: C1-O2-C3-C4 179°; C4-C5-C6-C7 149°; C5-C6-C7-C8 -84°; C6-C7-C8-C9 69°; C6-N12-C13-C14 -170° | 1.69
- 4: C1-O2-C3-C4 -179°; C4-C5-C6-C7 -8°; C5-C6-C7-C8 -87°; C6-C7-C8-C9 -52°; C6-N12-C13-C14 -168° | 1.74
- 5: C1-O2-C3-C4 -180°; C4-C5-C6-C7 -175°; C5-C6-C7-C8 -90°; C6-C7-C8-C9 -58°; C6-N12-C13-C14 -140° | 2.20

C=C[C@H](N/C=C/C(N)=O)c1ccco1:

- 1: C1-C2-C3-N4 5°; C2-C3-N4-C5 83°; C3-N4-C5-C6 -13°; C5-C6-C7-N8 -179°; C6-C7-N8-H22 -16° | 0.00
- 2: C1-C2-C3-N4 128°; C2-C3-N4-C5 167°; C3-N4-C5-C6 -11°; C5-C6-C7-N8 -178°; C6-C7-N8-H22 -15° | 2.63
- 3: C1-C2-C3-N4 -123°; C2-C3-N4-C5 72°; C3-N4-C5-C6 6°; C5-C6-C7-N8 180°; C6-C7-N8-H22 -169° | 4.30
- 4: C1-C2-C3-N4 -115°; C2-C3-N4-C5 169°; C3-N4-C5-C6 10°; C5-C6-C7-N8 -178°; C6-C7-N8-H22 19° | 5.87
- 5: C1-C2-C3-N4 -3°; C2-C3-N4-C5 78°; C3-N4-C5-C6 -162°; C5-C6-C7-N8 -179°; C6-C7-N8-H22 -17° | 8.14

C=C[C@H](N/C=C\C(N)=O)c1ccco1:

- 1: C1-C2-C3-N4 -14°; C2-C3-N4-C5 -64°; C3-N4-C5-C6 -170°; C5-C6-C7-N8 178°; C6-C7-N8-H22 16°; hydrogen bond N4-H···O9 1.92 Å | 0.00
- 2: C1-C2-C3-N4 -116°; C2-C3-N4-C5 -162°; C3-N4-C5-C6 -166°; C5-C6-C7-N8 178°; C6-C7-N8-H22 170°; hydrogen bond N4-H···O9 1.92 Å | 0.49
- 3: C1-C2-C3-N4 -123°; C2-C3-N4-C5 177°; C3-N4-C5-C6 -167°; C5-C6-C7-N8 178°; C6-C7-N8-H22 171°; hydrogen bond N4-H···O9 1.93 Å | 0.66
- 4: C1-C2-C3-N4 1°; C2-C3-N4-C5 -85°; C3-N4-C5-C6 166°; C5-C6-C7-N8 -179°; C6-C7-N8-H22 -169°; hydrogen bond N4-H···O9 1.90 Å | 1.52
- 5: C1-C2-C3-N4 -117°; C2-C3-N4-C5 77°; C3-N4-C5-C6 -166°; C5-C6-C7-N8 178°; C6-C7-N8-H22 180°; hydrogen bond N4-H···O9 1.93 Å | 2.72

CC(=O)Nc1cscc1C(C)C:

- 1: C1-C2-N4-C5 -179°; C2-N4-C5-C6 -1°; C8-C9-C10-C11 19° | 0.00
- 2: C1-C2-N4-C5 -177°; C2-N4-C5-C6 -2°; C8-C9-C10-C11 -116° | 6.92
- 3: C1-C2-N4-C5 -5°; C2-N4-C5-C6 96°; C8-C9-C10-C11 -23° | 10.57
- 4: C1-C2-N4-C5 173°; C2-N4-C5-C6 -116°; C8-C9-C10-C11 -56° | 10.67
- 5: C1-C2-N4-C5 -1°; C2-N4-C5-C6 -54°; C8-C9-C10-C11 -99° | 11.73

S[C@H]1Nc2scnc2[C@@H]1/N=C/c1ccccn1:

- 1: H18-S1-C2-N3 -67°; C8-C9-N10-C11 114°; N10-C11-C12-C13 3° | 0.00
- 2: H18-S1-C2-N3 -67°; C8-C9-N10-C11 9°; N10-C11-C12-C13 -1° | 0.56
- 3: H18-S1-C2-N3 78°; C8-C9-N10-C11 116°; N10-C11-C12-C13 4° | 5.31
- 4: H18-S1-C2-N3 -58°; C8-C9-N10-C11 118°; N10-C11-C12-C13 0° | 5.48

CP(C)c1ccc(NO)s1:

- 1: C1-P2-C4-C5 -134°; C6-C7-N8-O9 -147°; C7-N8-O9-H20 -125° | 0.00
- 2: C1-P2-C4-C5 -124°; C6-C7-N8-O9 19°; C7-N8-O9-H20 -119° | 0.49
- 3: C1-P2-C4-C5 -52°; C6-C7-N8-O9 -147°; C7-N8-O9-H20 -124° | 6.91
- 4: C1-P2-C4-C5 -47°; C6-C7-N8-O9 19°; C7-N8-O9-H20 -120° | 7.54
- 5: C1-P2-C4-C5 -53°; C6-C7-N8-O9 17°; C7-N8-O9-H20 -120° | 11.36